## Calculated reaction enthalpies from bond strengths (isolated molecules, 298.15 K, bond dissociation enthalpies in kcal/mol, from a machine-learned potential, ±0.5 kcal/mol)

FCBCC1CCC1 + hydrogen, [H][H] -> fluoromethane, CF + BCC1CCC1
Broken: C-B in FCBCC1CCC1 102.9, H-H in hydrogen, [H][H] 104.1
Formed: C-H in fluoromethane, CF 101.0, B-H in BCC1CCC1 104.4
ΔH = 207.0 - 205.4 = 1.6 kcal/mol